# Electron affinities of radicals (computed, gas phase, 298.15 K, machine-learned potential, ±0.5 kcal/mol)

radical: anion; electron affinity (kcal/mol)
O=S(=O)([N]CS)c1cccc(O)c1: O=S(=O)([N-]CS)c1cccc(O)c1; 79.7
O=S(=O)(NC[S])c1cccc(O)c1: O=S(=O)(NC[S-])c1cccc(O)c1; 72.0
[O]c1cccc(S(=O)(=O)NCS)c1: O=S(=O)(NCS)c1cccc([O-])c1; 71.0
[CH2]S(=O)(=O)c1ccc(S)[nH]1: [CH2-]S(=O)(=O)c1ccc(S)[nH]1; 57.8
CS(=O)(=O)c1ccc([S])[nH]1: CS(=O)(=O)c1ccc([S-])[nH]1; 62.8
CS(=O)(=O)C1=CC=C(S)[N]1: CS(=O)(=O)c1ccc(S)[n-]1; 71.5